Enthalpies of homolysis, computed (gas phase, 298.15 K, ±0.5 kcal/mol)

CC(=O)c1nsc(S)n1:

{"bond": "S-H", "radicals_formed": "CC(=O)c1nsc([S])n1 + [H]", "enthalpy_of_homolysis_kcal_per_mol": 84.5}
{"bond": "C-C", "radicals_formed": "[CH3] + O=[C]c1nsc(S)n1", "enthalpy_of_homolysis_kcal_per_mol": 88.5}
{"bond": "C-S", "radicals_formed": "CC(=O)c1n[c]sn1 + [SH]", "enthalpy_of_homolysis_kcal_per_mol": 88.7}
{"bond": "C-H", "radicals_formed": "[CH2]C(=O)c1nsc(S)n1 + [H]", "enthalpy_of_homolysis_kcal_per_mol": 95.7}
{"bond": "C-C", "radicals_formed": "C[C]=O + Sc1n[c]ns1", "enthalpy_of_homolysis_kcal_per_mol": 96.0}

CC1=CC(=O)OC1=O:

{"bond": "C-H", "radicals_formed": "[CH2]C1=CC(=O)OC1=O + [H]", "enthalpy_of_homolysis_kcal_per_mol": 88.2}
{"bond": "C-C", "radicals_formed": "[CH3] + O=C1[C]=CC(=O)O1", "enthalpy_of_homolysis_kcal_per_mol": 113.3}
{"bond": "C-H", "radicals_formed": "CC1=[C]C(=O)OC1=O + [H]", "enthalpy_of_homolysis_kcal_per_mol": 118.8}

CC(=O)OC1CCC(S(C)=O)C1:

{"bond": "C-S", "radicals_formed": "CC(=O)OC1C[CH]CC1 + C[S]=O", "enthalpy_of_homolysis_kcal_per_mol": 53.7}
{"bond": "C-S", "radicals_formed": "CC(=O)OC1CCC([S]=O)C1 + [CH3]", "enthalpy_of_homolysis_kcal_per_mol": 55.6}
{"bond": "C-O", "radicals_formed": "CC([O])=O + CS(=O)C1C[CH]CC1", "enthalpy_of_homolysis_kcal_per_mol": 90.0}
{"bond": "C-C", "radicals_formed": "[CH3] + CS(=O)C1CCC(O[C]=O)C1", "enthalpy_of_homolysis_kcal_per_mol": 93.9}
{"bond": "C-H", "radicals_formed": "CC(=O)OC1[CH]C(S(C)=O)CC1 + [H]", "enthalpy_of_homolysis_kcal_per_mol": 97.4}
{"bond": "C-H", "radicals_formed": "CC(=O)OC1CC[C](S(C)=O)C1 + [H]", "enthalpy_of_homolysis_kcal_per_mol": 97.6}
{"bond": "C-H", "radicals_formed": "CC(=O)OC1C[CH]C(S(C)=O)C1 + [H]", "enthalpy_of_homolysis_kcal_per_mol": 98.1}
{"bond": "C-H", "radicals_formed": "[CH2]C(=O)OC1CCC(S(C)=O)C1 + [H]", "enthalpy_of_homolysis_kcal_per_mol": 98.7}
{"bond": "C-H", "radicals_formed": "CC(=O)OC1[CH]CC(S(C)=O)C1 + [H]", "enthalpy_of_homolysis_kcal_per_mol": 99.0}
{"bond": "C-O", "radicals_formed": "C[C]=O + CS(=O)C1CCC([O])C1", "enthalpy_of_homolysis_kcal_per_mol": 100.4}
{"bond": "C-H", "radicals_formed": "CC(=O)O[C]1CCC(S(C)=O)C1 + [H]", "enthalpy_of_homolysis_kcal_per_mol": 100.4}
{"bond": "C-H", "radicals_formed": "[CH2]S(=O)C1CCC(OC(C)=O)C1 + [H]", "enthalpy_of_homolysis_kcal_per_mol": 101.1}

O=C(O)C(Cl)CO:

{"bond": "C-Cl", "radicals_formed": "O=C(O)[CH]CO + [Cl]", "enthalpy_of_homolysis_kcal_per_mol": 76.2}
{"bond": "C-C", "radicals_formed": "O=C(O)[CH]Cl + [CH2]O", "enthalpy_of_homolysis_kcal_per_mol": 80.7}
{"bond": "C-C", "radicals_formed": "O=[C]O + OC[CH]Cl", "enthalpy_of_homolysis_kcal_per_mol": 88.3}
{"bond": "C-H", "radicals_formed": "O=C(O)[C](Cl)CO + [H]", "enthalpy_of_homolysis_kcal_per_mol": 91.2}
{"bond": "C-H", "radicals_formed": "O=C(O)C(Cl)[CH]O + [H]", "enthalpy_of_homolysis_kcal_per_mol": 94.0}
{"bond": "C-O", "radicals_formed": "[CH2]C(Cl)C(=O)O + [OH]", "enthalpy_of_homolysis_kcal_per_mol": 95.6}
{"bond": "O-H", "radicals_formed": "[O]CC(Cl)C(=O)O + [H]", "enthalpy_of_homolysis_kcal_per_mol": 107.8}
{"bond": "C-O", "radicals_formed": "O=[C]C(Cl)CO + [OH]", "enthalpy_of_homolysis_kcal_per_mol": 109.1}
{"bond": "O-H", "radicals_formed": "[O]C(=O)C(Cl)CO + [H]", "enthalpy_of_homolysis_kcal_per_mol": 111.2}

N#Cc1cc(Cc2ccccc2)cc(C2CC2)c1:

{"bond": "C-H", "radicals_formed": "N#Cc1cc([CH]c2ccccc2)cc(C2CC2)c1 + [H]", "enthalpy_of_homolysis_kcal_per_mol": 83.5}
{"bond": "C-C", "radicals_formed": "[CH2]c1cc(C#N)cc(C2CC2)c1 + [c]1ccccc1", "enthalpy_of_homolysis_kcal_per_mol": 91.3}
{"bond": "C-C", "radicals_formed": "N#Cc1c[c]cc(C2CC2)c1 + [CH2]c1ccccc1", "enthalpy_of_homolysis_kcal_per_mol": 91.8}
{"bond": "C-H", "radicals_formed": "N#Cc1cc(Cc2ccccc2)cc([C]2CC2)c1 + [H]", "enthalpy_of_homolysis_kcal_per_mol": 98.2}
{"bond": "C-H", "radicals_formed": "N#Cc1cc(Cc2ccccc2)cc(C2[CH]C2)c1 + [H]", "enthalpy_of_homolysis_kcal_per_mol": 108.6}
{"bond": "C-H", "radicals_formed": "N#Cc1cc(Cc2c[c]ccc2)cc(C2CC2)c1 + [H]", "enthalpy_of_homolysis_kcal_per_mol": 112.6}
{"bond": "C-H", "radicals_formed": "N#Cc1cc(Cc2ccccc2)[c]c(C2CC2)c1 + [H]", "enthalpy_of_homolysis_kcal_per_mol": 112.7}
{"bond": "C-H", "radicals_formed": "N#Cc1cc(Cc2[c]cccc2)cc(C2CC2)c1 + [H]", "enthalpy_of_homolysis_kcal_per_mol": 112.8}
{"bond": "C-H", "radicals_formed": "N#Cc1cc(Cc2cc[c]cc2)cc(C2CC2)c1 + [H]", "enthalpy_of_homolysis_kcal_per_mol": 113.0}
{"bond": "C-C", "radicals_formed": "N#Cc1c[c]cc(Cc2ccccc2)c1 + [CH]1CC1", "enthalpy_of_homolysis_kcal_per_mol": 113.9}
{"bond": "C-H", "radicals_formed": "N#Cc1[c]c(C2CC2)cc(Cc2ccccc2)c1 + [H]", "enthalpy_of_homolysis_kcal_per_mol": 114.3}
{"bond": "C-H", "radicals_formed": "N#Cc1[c]c(Cc2ccccc2)cc(C2CC2)c1 + [H]", "enthalpy_of_homolysis_kcal_per_mol": 114.8}
{"bond": "C-C", "radicals_formed": "[C]#N + [c]1cc(Cc2ccccc2)cc(C2CC2)c1", "enthalpy_of_homolysis_kcal_per_mol": 134.2}

COc1ccnc(OC(C)=O)n1:

{"bond": "C-O", "radicals_formed": "[CH3] + CC(=O)Oc1nccc([O])n1", "enthalpy_of_homolysis_kcal_per_mol": 81.0}
{"bond": "C-O", "radicals_formed": "COc1ccnc([O])n1 + C[C]=O", "enthalpy_of_homolysis_kcal_per_mol": 84.8}
{"bond": "C-C", "radicals_formed": "COc1ccnc(O[C]=O)n1 + [CH3]", "enthalpy_of_homolysis_kcal_per_mol": 92.8}
{"bond": "C-H", "radicals_formed": "[CH2]C(=O)Oc1nccc(OC)n1 + [H]", "enthalpy_of_homolysis_kcal_per_mol": 98.8}
{"bond": "C-H", "radicals_formed": "[CH2]Oc1ccnc(OC(C)=O)n1 + [H]", "enthalpy_of_homolysis_kcal_per_mol": 99.4}
{"bond": "C-O", "radicals_formed": "COc1ccn[c]n1 + CC([O])=O", "enthalpy_of_homolysis_kcal_per_mol": 101.0}
{"bond": "C-O", "radicals_formed": "C[O] + CC(=O)Oc1n[c]ccn1", "enthalpy_of_homolysis_kcal_per_mol": 107.2}
{"bond": "C-H", "radicals_formed": "COc1c[c]nc(OC(C)=O)n1 + [H]", "enthalpy_of_homolysis_kcal_per_mol": 108.9}
{"bond": "C-H", "radicals_formed": "COc1[c]cnc(OC(C)=O)n1 + [H]", "enthalpy_of_homolysis_kcal_per_mol": 117.0}

CCc1cc(O)no1:

{"bond": "C-C", "radicals_formed": "[CH3] + [CH2]c1cc(O)no1", "enthalpy_of_homolysis_kcal_per_mol": 78.0}
{"bond": "C-H", "radicals_formed": "C[CH]c1cc(O)no1 + [H]", "enthalpy_of_homolysis_kcal_per_mol": 87.0}
{"bond": "O-H", "radicals_formed": "CCc1cc([O])no1 + [H]", "enthalpy_of_homolysis_kcal_per_mol": 91.9}
{"bond": "C-H", "radicals_formed": "[CH2]Cc1cc(O)no1 + [H]", "enthalpy_of_homolysis_kcal_per_mol": 102.4}
{"bond": "C-C", "radicals_formed": "[CH2]C + Oc1c[c]on1", "enthalpy_of_homolysis_kcal_per_mol": 111.3}
{"bond": "C-O", "radicals_formed": "CCc1c[c]no1 + [OH]", "enthalpy_of_homolysis_kcal_per_mol": 116.9}
{"bond": "C-H", "radicals_formed": "CCc1[c]c(O)no1 + [H]", "enthalpy_of_homolysis_kcal_per_mol": 122.2}

CC(C)(C)C1CCN(C2CC2)C(=O)C1:

{"bond": "C-C", "radicals_formed": "C[C](C)C + O=C1C[CH]CCN1C1CC1", "enthalpy_of_homolysis_kcal_per_mol": 84.0}
{"bond": "C-C", "radicals_formed": "[CH3] + C[C](C)C1CCN(C2CC2)C(=O)C1", "enthalpy_of_homolysis_kcal_per_mol": 86.1}
{"bond": "C-H", "radicals_formed": "CC(C)(C)C1C[CH]N(C2CC2)C(=O)C1 + [H]", "enthalpy_of_homolysis_kcal_per_mol": 91.5}
{"bond": "C-H", "radicals_formed": "CC(C)(C)C1[CH]C(=O)N(C2CC2)CC1 + [H]", "enthalpy_of_homolysis_kcal_per_mol": 93.0}
{"bond": "C-H", "radicals_formed": "CC(C)(C)[C]1CCN(C2CC2)C(=O)C1 + [H]", "enthalpy_of_homolysis_kcal_per_mol": 96.6}
{"bond": "C-H", "radicals_formed": "CC(C)(C)C1[CH]CN(C2CC2)C(=O)C1 + [H]", "enthalpy_of_homolysis_kcal_per_mol": 99.1}
{"bond": "C-N", "radicals_formed": "CC(C)(C)C1CC[N]C(=O)C1 + [CH]1CC1", "enthalpy_of_homolysis_kcal_per_mol": 100.8}
{"bond": "C-H", "radicals_formed": "[CH2]C(C)(C)C1CCN(C2CC2)C(=O)C1 + [H]", "enthalpy_of_homolysis_kcal_per_mol": 101.6}
{"bond": "C-H", "radicals_formed": "CC(C)(C)C1CCN([C]2CC2)C(=O)C1 + [H]", "enthalpy_of_homolysis_kcal_per_mol": 101.8}
{"bond": "C-H", "radicals_formed": "CC(C)(C)C1CCN(C2[CH]C2)C(=O)C1 + [H]", "enthalpy_of_homolysis_kcal_per_mol": 109.1}